# Reaction enthalpies from bond strengths (computed, isolated molecules, 298.15 K, bond dissociation enthalpies in kJ/mol, ±3 kJ/mol)

CCc1cccc(C(=O)CSC)c1 + Br → CBr + CSCC(=O)c1cccc(C)c1; broken C-C in CCc1cccc(C(=O)CSC)c1 326.5, Br-H in Br 364.7; formed C-Br in CBr 293.5, C-H in CSCC(=O)c1cccc(C)c1 376.5; ΔH 691.2 - 670.0 = 21.2 kJ/mol

CN(C)CC(=O)c1cccc(C(=O)O)c1 + O → O=C(O)c1cccc(C(=O)CO)c1 + CNC; broken C-N in CN(C)CC(=O)c1cccc(C(=O)O)c1 305.7, O-H in O 496.4; formed C-O in O=C(O)c1cccc(C(=O)CO)c1 377.4, N-H in CNC 392.6; ΔH 802.1 - 770.0 = 32.1 kJ/mol

CN(C)CC(=O)c1cccc(C=O)c1 + S → CN(C)CC(=O)c1cccc(S)c1 + C=O; broken C-C in CN(C)CC(=O)c1cccc(C=O)c1 414.0, S-H in S 380.5; formed C-S in CN(C)CC(=O)c1cccc(S)c1 366.7, C-H in C=O 368.5; ΔH 794.5 - 735.2 = 59.3 kJ/mol